**Enthalpies of homolysis of C=CCOC(=O)NCC(N)=O (calculated, gas phase, 298.15 K, machine-learned potential, ±0.5 kcal/mol)**

bond	radicals formed	enthalpy of homolysis (kcal/mol)
C-O	[CH2]C=C (allyl radical) + NC(=O)CNC([O])=O	74.5
C-C	[CH2]NC(=O)OCC=C + N[C]=O	82.2
C-H	C=C[CH]OC(=O)NCC(N)=O + [H] (hydrogen atom)	83.1
C-H	C=CCOC(=O)N[CH]C(N)=O + [H] (hydrogen atom)	84.6
C-N	C=CCOC([NH])=O + [CH2]C(N)=O	93.9
C-C	[CH]=C (vinyl radical) + [CH2]OC(=O)NCC(N)=O	99.4
C-O	C=CC[O] + NC(=O)CN[C]=O	99.9
C-N	C=CCO[C]=O + [NH]CC(N)=O	100.4
C-N	C=CCOC(=O)NC[C]=O + [NH2] (amino radical)	100.8
N-H	C=CCOC(=O)[N]CC(N)=O + [H] (hydrogen atom)	108.8
C-H	C=[C]COC(=O)NCC(N)=O + [H] (hydrogen atom)	109.6
C-H	[CH]=CCOC(=O)NCC(N)=O + [H] (hydrogen atom)	111.6
N-H	C=CCOC(=O)NCC([NH])=O + [H] (hydrogen atom)	113.6